## Computed conformers (isolated molecules, atoms numbered as in the SMILES, hydrogens last, from a machine-learned potential, ±0.4 kJ/mol)

### C#Cc1cc(Br)cc(O[C@@H](C)C(N)=O)c1

conformer,shape,ΔE (kJ/mol)
1,C7-C8-O9-C10 -175°; C8-O9-C10-C11 165°; O9-C10-C12-N13 -26°; C10-C12-N13-H23 178°,0.0
2,C7-C8-O9-C10 5°; C8-O9-C10-C11 165°; O9-C10-C12-N13 -26°; C10-C12-N13-H23 9°,0.4
3,C7-C8-O9-C10 179°; C8-O9-C10-C11 81°; O9-C10-C12-N13 1°; C10-C12-N13-H23 0°,3.9
4,C7-C8-O9-C10 6°; C8-O9-C10-C11 77°; O9-C10-C12-N13 1°; C10-C12-N13-H23 179°,4.2

### C#Cc1cc(C#CNCc2coc(O)n2)c2nonc2c1

conformer,shape,ΔE (kJ/mol)
1,C7-N8-C9-C10 64°; N8-C9-C10-C11 -97°; O12-C13-O14-H28 -179°,0.0
2,C7-N8-C9-C10 62°; N8-C9-C10-C11 -99°; O12-C13-O14-H28 -179°,0.0
3,C7-N8-C9-C10 63°; N8-C9-C10-C11 -99°; O12-C13-O14-H28 1°,7.1

### C#Cc1cc(C(=O)C[C@@H](Cl)NN)ncn1

conformer,shape,ΔE (kJ/mol)
1,C4-C5-C6-O7 -1°; C5-C6-C8-C9 103°; C6-C8-C9-Cl10 172°; C8-C9-N11-N12 -67°; C9-N11-N12-H22 -40°; hydrogen bond N12-H···N13 2.23 Å,0.0
2,C4-C5-C6-O7 1°; C5-C6-C8-C9 97°; C6-C8-C9-Cl10 179°; C8-C9-N11-N12 -178°; C9-N11-N12-H22 -80°,2.5
3,C4-C5-C6-O7 5°; C5-C6-C8-C9 165°; C6-C8-C9-Cl10 -67°; C8-C9-N11-N12 177°; C9-N11-N12-H22 -79°; hydrogen bond N11-H···O7 2.15 Å,4.2
4,C4-C5-C6-O7 10°; C5-C6-C8-C9 59°; C6-C8-C9-Cl10 46°; C8-C9-N11-N12 -66°; C9-N11-N12-H22 -34°,9.4
5,C4-C5-C6-O7 -9°; C5-C6-C8-C9 -63°; C6-C8-C9-Cl10 -26°; C8-C9-N11-N12 -178°; C9-N11-N12-H22 -79°; hydrogen bond N11-H···N13 2.11 Å,9.5

### C#Cc1cc(C(=O)NC(=O)[C@@H]2CCCSC2)c(N)c(F)c1Cl

conformer,shape,ΔE (kJ/mol)
1,C4-C5-C6-O7 -154°; C5-C6-N8-C9 45°; C6-N8-C9-O10 -9°; N8-C9-C11-C12 -155°; C5-C17-N18-H35 -21°; C9 on C11 equatorial; hydrogen bond N18-H···O7 1.99 Å,0.0
2,C4-C5-C6-O7 156°; C5-C6-N8-C9 177°; C6-N8-C9-O10 169°; N8-C9-C11-C12 -68°; C5-C17-N18-H35 20°; hydrogen bond N18-H···O7 1.96 Å,5.4
3,C4-C5-C6-O7 159°; C5-C6-N8-C9 171°; C6-N8-C9-O10 -9°; N8-C9-C11-C12 61°; C5-C17-N18-H35 19°; C9 on C11 equatorial; hydrogen bond N18-H···O7 1.95 Å,11.0
4,C4-C5-C6-O7 162°; C5-C6-N8-C9 170°; C6-N8-C9-O10 -3°; N8-C9-C11-C12 76°; C5-C17-N18-H35 17°; hydrogen bond N18-H···O7 1.93 Å,14.5
5,C4-C5-C6-O7 -153°; C5-C6-N8-C9 46°; C6-N8-C9-O10 -12°; N8-C9-C11-C12 65°; C5-C17-N18-H35 -22°; hydrogen bond N18-H···O7 1.99 Å,16.1

### C#Cc1cc(C(=O)O)c(OC)cc1S(N)(=O)=O

conformer,shape,ΔE (kJ/mol)
1,C4-C5-C6-O7 1°; C5-C6-O8-H20 0°; C5-C9-O10-C11 -178°; C12-C13-S14-N15 125°; C13-S14-N15-H25 -69°,0.0
2,C4-C5-C6-O7 0°; C5-C6-O8-H20 0°; C5-C9-O10-C11 -178°; C12-C13-S14-N15 122°; C13-S14-N15-H25 -128°,4.3
3,C4-C5-C6-O7 19°; C5-C6-O8-H20 178°; C5-C9-O10-C11 179°; C12-C13-S14-N15 122°; C13-S14-N15-H25 -130°,10.7
4,C4-C5-C6-O7 0°; C5-C6-O8-H20 0°; C5-C9-O10-C11 179°; C12-C13-S14-N15 0°; C13-S14-N15-H25 117°,18.2

### C#Cc1cc(C(=O)O)c(S)c([N+](=O)[O-])c1NN

conformer,shape,ΔE (kJ/mol)
1,C4-C5-C6-O7 172°; C5-C6-O8-H20 179°; C5-C9-S10-H21 10°; C9-C11-N12-O13 112°; C11-C15-N16-N17 -26°; hydrogen bond N17-H···O13 2.27 Å,0.0
2,C4-C5-C6-O7 171°; C5-C6-O8-H20 179°; C5-C9-S10-H21 11°; C9-C11-N12-O13 -65°; C11-C15-N16-N17 -30°,2.7
3,C4-C5-C6-O7 -168°; C5-C6-O8-H20 -179°; C5-C9-S10-H21 -15°; C9-C11-N12-O13 51°; C11-C15-N16-N17 -164°; hydrogen bond N16-H···O14 1.96 Å,8.2